**Reaction energies, computed (gas phase, 298.15 K, from a machine-learned potential, ±3 kJ/mol)**

{"reaction": "CC(=O)C1CCC(CO)C1 + hydrogen ([H][H]) → CC(O)C1CCC(CO)C1", "type": "hydrogenation of the C=O bond", "delta_h_kj_per_mol": -49, "gibbs_energy_of_reaction_kj_per_mol": -14}
{"reaction": "CC(=O)C1CCC(CO)C1 + hydrogen cyanide (C#N) → CC(O)(C#N)C1CCC(CO)C1", "type": "addition of hydrogen cyanide to the carbonyl group", "delta_h_kj_per_mol": -41, "gibbs_energy_of_reaction_kj_per_mol": 5}
{"reaction": "CC(=O)C1CCC(CO)C1 + methylamine (CN) → CN=C(C)C1CCC(CO)C1 + water (O)", "type": "imine formation with methylamine", "delta_h_kj_per_mol": -10, "gibbs_energy_of_reaction_kj_per_mol": -3}
{"reaction": "CC(=O)C1CCC(CO)C1 + chlorine (ClCl) → CC(=O)C1CCC(Cl)(CO)C1 + hydrogen chloride (Cl)", "type": "chlorination of a saturated carbon", "delta_h_kj_per_mol": -140, "gibbs_energy_of_reaction_kj_per_mol": -139}
{"reaction": "CC(=O)C1CCC(CO)C1 + hydroxylamine (NO) → CC(=NO)C1CCC(CO)C1 + water (O)", "type": "oxime formation", "delta_h_kj_per_mol": -42, "gibbs_energy_of_reaction_kj_per_mol": -34}
{"reaction": "CC(=O)C1CCC(CO)C1 + methane (C) → ethane (CC) + O=CC1CCC(CO)C1", "type": "exchange of groups with methane", "delta_h_kj_per_mol": 41, "gibbs_energy_of_reaction_kj_per_mol": 38}
{"reaction": "CC(=O)C1CCC(CO)C1 + methanol (CO) → COC(C)(O)C1CCC(CO)C1", "type": "addition of methanol to the carbonyl group", "delta_h_kj_per_mol": -26, "gibbs_energy_of_reaction_kj_per_mol": 27}
{"reaction": "CC(=O)C1CCC(CO)C1 → CC(=O)C1CCC(C=O)C1 + hydrogen ([H][H])", "type": "loss of hydrogen from the alcohol", "delta_h_kj_per_mol": 75, "gibbs_energy_of_reaction_kj_per_mol": 36}
{"reaction": "O=CCC=Cc1ccccc1 + hydrogen chloride (Cl) → O=CCC(Cl)Cc1ccccc1", "type": "addition of hydrogen chloride to the C=C bond", "delta_h_kj_per_mol": -58, "gibbs_energy_of_reaction_kj_per_mol": -9}
{"reaction": "O=CCC=Cc1ccccc1 + nitric acid (O[N+](=O)[O-]) → O=CCC=Cc1ccc([N+](=O)[O-])cc1 + water (O)", "type": "nitration of the aromatic ring with nitric acid", "delta_h_kj_per_mol": -129, "gibbs_energy_of_reaction_kj_per_mol": -123}
{"reaction": "O=CCC=Cc1ccccc1 + chlorine (ClCl) → O=CCC=Cc1cccc(Cl)c1 + hydrogen chloride (Cl)", "type": "chlorination of the aromatic ring", "delta_h_kj_per_mol": -124, "gibbs_energy_of_reaction_kj_per_mol": -121}
{"reaction": "O=CCC=Cc1ccccc1 + hydroxylamine (NO) → ON=CCC=Cc1ccccc1 + water (O)", "type": "oxime formation", "delta_h_kj_per_mol": -56, "gibbs_energy_of_reaction_kj_per_mol": -49}
{"reaction": "O=CCC=Cc1ccccc1 + water (O) → O=CCC(O)Cc1ccccc1", "type": "addition of water to the C=C bond", "delta_h_kj_per_mol": -48, "gibbs_energy_of_reaction_kj_per_mol": 2}
{"reaction": "O=CCC=Cc1ccccc1 + methanol (CO) → COC(O)CC=Cc1ccccc1", "type": "addition of methanol to the carbonyl group", "delta_h_kj_per_mol": -54, "gibbs_energy_of_reaction_kj_per_mol": 1}
{"reaction": "O=CCC=Cc1ccccc1 + hydrogen ([H][H]) → OCCC=Cc1ccccc1", "type": "hydrogenation of the C=O bond", "delta_h_kj_per_mol": -78, "gibbs_energy_of_reaction_kj_per_mol": -40}
{"reaction": "O=CCC=Cc1ccccc1 + nitric acid (O[N+](=O)[O-]) → O=CCC=Cc1ccccc1[N+](=O)[O-] + water (O)", "type": "nitration of the aromatic ring with nitric acid", "delta_h_kj_per_mol": -116, "gibbs_energy_of_reaction_kj_per_mol": -108}
{"reaction": "CSCCc1cccc(SC)c1 + methane (C) → CCc1cccc(SC)c1 + dimethyl sulfide (CSC)", "type": "exchange of groups with methane", "delta_h_kj_per_mol": 18, "gibbs_energy_of_reaction_kj_per_mol": 7}
{"reaction": "CSCCc1cccc(SC)c1 + methane (C) → CCSC + CSc1cccc(C)c1", "type": "exchange of groups with methane", "delta_h_kj_per_mol": 20, "gibbs_energy_of_reaction_kj_per_mol": 3}
{"reaction": "CSCCc1cccc(SC)c1 + nitric acid (O[N+](=O)[O-]) → CSCCc1cc(SC)cc([N+](=O)[O-])c1 + water (O)", "type": "nitration of the aromatic ring with nitric acid", "delta_h_kj_per_mol": -126, "gibbs_energy_of_reaction_kj_per_mol": -122}
{"reaction": "CSCCc1cccc(SC)c1 + chlorine (ClCl) → CSc1cccc(CCSCCl)c1 + hydrogen chloride (Cl)", "type": "chlorination of a saturated carbon", "delta_h_kj_per_mol": -118, "gibbs_energy_of_reaction_kj_per_mol": -114}
{"reaction": "CSCCc1cccc(SC)c1 + nitric acid (O[N+](=O)[O-]) → CSCCc1cccc(SC)c1[N+](=O)[O-] + water (O)", "type": "nitration of the aromatic ring with nitric acid", "delta_h_kj_per_mol": -107, "gibbs_energy_of_reaction_kj_per_mol": -103}
{"reaction": "CSCCc1cccc(SC)c1 + chlorine (ClCl) → CSCCc1cc(SC)ccc1Cl + hydrogen chloride (Cl)", "type": "chlorination of the aromatic ring", "delta_h_kj_per_mol": -119, "gibbs_energy_of_reaction_kj_per_mol": -119}
{"reaction": "CSCCc1cccc(SC)c1 + chlorine (ClCl) → CSc1cccc(CC(Cl)SC)c1 + hydrogen chloride (Cl)", "type": "chlorination of a saturated carbon", "delta_h_kj_per_mol": -123, "gibbs_energy_of_reaction_kj_per_mol": -122}
{"reaction": "CSCCc1cccc(SC)c1 + chlorine (ClCl) → CSCCc1ccc(Cl)c(SC)c1 + hydrogen chloride (Cl)", "type": "chlorination of the aromatic ring", "delta_h_kj_per_mol": -115, "gibbs_energy_of_reaction_kj_per_mol": -113}
{"reaction": "NC(N)NC(=O)c1ccccc1 + chlorine (ClCl) → NC(N)NC(=O)c1ccc(Cl)cc1 + hydrogen chloride (Cl)", "type": "chlorination of the aromatic ring", "delta_h_kj_per_mol": -122, "gibbs_energy_of_reaction_kj_per_mol": -120}
{"reaction": "NC(N)NC(=O)c1ccccc1 + chlorine (ClCl) → NC(N)(Cl)NC(=O)c1ccccc1 + hydrogen chloride (Cl)", "type": "chlorination of a saturated carbon", "delta_h_kj_per_mol": -132, "gibbs_energy_of_reaction_kj_per_mol": -127}
{"reaction": "NC(N)NC(=O)c1ccccc1 + chlorine (ClCl) → NC(N)NC(=O)c1cccc(Cl)c1 + hydrogen chloride (Cl)", "type": "chlorination of the aromatic ring", "delta_h_kj_per_mol": -121, "gibbs_energy_of_reaction_kj_per_mol": -119}
{"reaction": "NC(N)NC(=O)c1ccccc1 + nitric acid (O[N+](=O)[O-]) → NC(N)NC(=O)c1cccc([N+](=O)[O-])c1 + water (O)", "type": "nitration of the aromatic ring with nitric acid", "delta_h_kj_per_mol": -125, "gibbs_energy_of_reaction_kj_per_mol": -119}
{"reaction": "NC(N)NC(=O)c1ccccc1 + nitric acid (O[N+](=O)[O-]) → NC(N)NC(=O)c1ccccc1[N+](=O)[O-] + water (O)", "type": "nitration of the aromatic ring with nitric acid", "delta_h_kj_per_mol": -106, "gibbs_energy_of_reaction_kj_per_mol": -100}
{"reaction": "NC(N)NC(=O)c1ccccc1 + methane (C) → toluene (Cc1ccccc1) + NC(N)NC=O", "type": "exchange of groups with methane", "delta_h_kj_per_mol": 38, "gibbs_energy_of_reaction_kj_per_mol": 25}
{"reaction": "NC(N)NC(=O)c1ccccc1 + water (O) → NC(N)N + benzoic acid (O=C(O)c1ccccc1)", "type": "hydrolysis of the C(=O)-N bond", "delta_h_kj_per_mol": 22, "gibbs_energy_of_reaction_kj_per_mol": 15}
{"reaction": "CSC1CCC(=O)C(C(C)(C)C)C1 + methane (C) → ethane (CC) + CSC1CCC(=O)C(C(C)C)C1", "type": "exchange of groups with methane", "delta_h_kj_per_mol": 14, "gibbs_energy_of_reaction_kj_per_mol": 8}
{"reaction": "CSC1CCC(=O)C(C(C)(C)C)C1 + water (O) → CSC1CCC(O)(O)C(C(C)(C)C)C1", "type": "hydration of the carbonyl group", "delta_h_kj_per_mol": -8, "gibbs_energy_of_reaction_kj_per_mol": 41}
{"reaction": "CSC1CCC(=O)C(C(C)(C)C)C1 + chlorine (ClCl) → CSC1CCC(=O)C(Cl)(C(C)(C)C)C1 + hydrogen chloride (Cl)", "type": "chlorination of a saturated carbon", "delta_h_kj_per_mol": -120, "gibbs_energy_of_reaction_kj_per_mol": -117}
{"reaction": "CSC1CCC(=O)C(C(C)(C)C)C1 + chlorine (ClCl) → CSC1(Cl)CCC(=O)C(C(C)(C)C)C1 + hydrogen chloride (Cl)", "type": "chlorination of a saturated carbon", "delta_h_kj_per_mol": -132, "gibbs_energy_of_reaction_kj_per_mol": -128}
{"reaction": "CSC1CCC(=O)C(C(C)(C)C)C1 + hydrogen peroxide (OO) → CS(=O)C1CCC(=O)C(C(C)(C)C)C1 + water (O)", "type": "oxidation of the sulfur atom with hydrogen peroxide", "delta_h_kj_per_mol": -217, "gibbs_energy_of_reaction_kj_per_mol": -211}
{"reaction": "CSC1CCC(=O)C(C(C)(C)C)C1 + methylamine (CN) → CN=C1CCC(SC)CC1C(C)(C)C + water (O)", "type": "imine formation with methylamine", "delta_h_kj_per_mol": 5, "gibbs_energy_of_reaction_kj_per_mol": 9}
{"reaction": "CSC1CCC(=O)C(C(C)(C)C)C1 + methane (C) → isobutane (CC(C)C) + CSC1CCC(=O)C(C)C1", "type": "exchange of groups with methane", "delta_h_kj_per_mol": 8, "gibbs_energy_of_reaction_kj_per_mol": -3}
{"reaction": "CSC1CCC(=O)C(C(C)(C)C)C1 + methanol (CO) → COC1(O)CCC(SC)CC1C(C)(C)C", "type": "addition of methanol to the carbonyl group", "delta_h_kj_per_mol": -26, "gibbs_energy_of_reaction_kj_per_mol": 31}
{"reaction": "COCCC(=C=O)C(N)=O + water (O) → COCCC(=C=O)C(=O)O + ammonia (N)", "type": "hydrolysis of the C(=O)-N bond", "delta_h_kj_per_mol": -2, "gibbs_energy_of_reaction_kj_per_mol": -3}
{"reaction": "COCCC(=C=O)C(N)=O + chlorine (ClCl) → NC(=O)C(=C=O)CCOCCl + hydrogen chloride (Cl)", "type": "chlorination of a saturated carbon", "delta_h_kj_per_mol": -131, "gibbs_energy_of_reaction_kj_per_mol": -128}
{"reaction": "COCCC(=C=O)C(N)=O + methane (C) → COCCC(C)=C=O + formamide (NC=O)", "type": "exchange of groups with methane", "delta_h_kj_per_mol": 61, "gibbs_energy_of_reaction_kj_per_mol": 47}
{"reaction": "COCCC(=C=O)C(N)=O + methane (C) → acetamide (CC(N)=O) + COCCC=C=O", "type": "exchange of groups with methane", "delta_h_kj_per_mol": 35, "gibbs_energy_of_reaction_kj_per_mol": 17}
{"reaction": "COCCC(=C=O)C(N)=O + chlorine (ClCl) → COC(Cl)CC(=C=O)C(N)=O + hydrogen chloride (Cl)", "type": "chlorination of a saturated carbon", "delta_h_kj_per_mol": -143, "gibbs_energy_of_reaction_kj_per_mol": -142}
{"reaction": "CP(C)CCl + water (O) → CP(C)CO + hydrogen chloride (Cl)", "type": "exchange of chlorine for hydroxyl", "delta_h_kj_per_mol": 35, "gibbs_energy_of_reaction_kj_per_mol": 36}
{"reaction": "CP(C)CCl + chlorine (ClCl) → CP(C)C(Cl)Cl + hydrogen chloride (Cl)", "type": "chlorination of a saturated carbon", "delta_h_kj_per_mol": -106, "gibbs_energy_of_reaction_kj_per_mol": -104}
{"reaction": "CP(C)CCl + chlorine (ClCl) → CP(CCl)CCl + hydrogen chloride (Cl)", "type": "chlorination of a saturated carbon", "delta_h_kj_per_mol": -105, "gibbs_energy_of_reaction_kj_per_mol": -103}
{"reaction": "CCCC=CCC#N + hydrogen bromide (Br) → CCCCC(Br)CC#N", "type": "addition of hydrogen bromide to the C=C bond", "delta_h_kj_per_mol": -70, "gibbs_energy_of_reaction_kj_per_mol": -25}
{"reaction": "CCCC=CCC#N + hydrogen chloride (Cl) → CCCCC(Cl)CC#N", "type": "addition of hydrogen chloride to the C=C bond", "delta_h_kj_per_mol": -62, "gibbs_energy_of_reaction_kj_per_mol": -18}
{"reaction": "CCCC=CCC#N + bromine (BrBr) → CCCC(Br)C(Br)CC#N", "type": "addition of bromine to the C=C bond", "delta_h_kj_per_mol": -118, "gibbs_energy_of_reaction_kj_per_mol": -67}
{"reaction": "CCCC=CCC#N + hydrogen ([H][H]) → CCCCCCC#N", "type": "hydrogenation of the C=C bond", "delta_h_kj_per_mol": -121, "gibbs_energy_of_reaction_kj_per_mol": -86}
{"reaction": "CCCC=CCC#N + chlorine (ClCl) → CCC(Cl)C=CCC#N + hydrogen chloride (Cl)", "type": "chlorination of a saturated carbon", "delta_h_kj_per_mol": -127, "gibbs_energy_of_reaction_kj_per_mol": -125}
{"reaction": "CCCC=CCC#N + methane (C) → hydrogen cyanide (C#N) + CCC=CCCC", "type": "exchange of groups with methane", "delta_h_kj_per_mol": 40, "gibbs_energy_of_reaction_kj_per_mol": 37}
{"reaction": "CCCC=CCC#N + water (O) → CCCC=CCC(N)=O", "type": "addition of water to the C≡N bond", "delta_h_kj_per_mol": -74, "gibbs_energy_of_reaction_kj_per_mol": -28}
{"reaction": "CCCC=CCC#N + methane (C) → acetonitrile (CC#N) + CC=CCCC", "type": "exchange of groups with methane", "delta_h_kj_per_mol": 6, "gibbs_energy_of_reaction_kj_per_mol": -1}
{"reaction": "CC(C)(C)c1cc(O)n[nH]1 + methane (C) → ethane (CC) + CC(C)c1cc(O)n[nH]1", "type": "exchange of groups with methane", "delta_h_kj_per_mol": 21, "gibbs_energy_of_reaction_kj_per_mol": 15}
{"reaction": "CC(C)(C)c1cc(O)n[nH]1 + chlorine (ClCl) → CC(C)(C)c1[nH]nc(O)c1Cl + hydrogen chloride (Cl)", "type": "chlorination of the aromatic ring", "delta_h_kj_per_mol": -107, "gibbs_energy_of_reaction_kj_per_mol": -104}
{"reaction": "CC(C)(C)c1cc(O)n[nH]1 + nitric acid (O[N+](=O)[O-]) → CC(C)(C)c1[nH]nc(O)c1[N+](=O)[O-] + water (O)", "type": "nitration of the aromatic ring with nitric acid", "delta_h_kj_per_mol": -127, "gibbs_energy_of_reaction_kj_per_mol": -116}
{"reaction": "CC(C)(C)c1cc(O)n[nH]1 + chlorine (ClCl) → CC(C)(CCl)c1cc(O)n[nH]1 + hydrogen chloride (Cl)", "type": "chlorination of a saturated carbon", "delta_h_kj_per_mol": -120, "gibbs_energy_of_reaction_kj_per_mol": -116}
{"reaction": "CC(C)(C)c1cc(O)n[nH]1 + methane (C) → isobutane (CC(C)C) + Cc1cc(O)n[nH]1", "type": "exchange of groups with methane", "delta_h_kj_per_mol": 17, "gibbs_energy_of_reaction_kj_per_mol": 7}
{"reaction": "O=C(C=CCCO)CC(F)(F)F + hydrogen chloride (Cl) → O=C(CC(Cl)CCO)CC(F)(F)F", "type": "addition of hydrogen chloride to the C=C bond", "delta_h_kj_per_mol": -58, "gibbs_energy_of_reaction_kj_per_mol": -7}
{"reaction": "O=C(C=CCCO)CC(F)(F)F + methylamine (CN) → CN=C(C=CCCO)CC(F)(F)F + water (O)", "type": "imine formation with methylamine", "delta_h_kj_per_mol": -9, "gibbs_energy_of_reaction_kj_per_mol": -3}
{"reaction": "O=C(C=CCCO)CC(F)(F)F + water (O) → O=C(CC(O)CCO)CC(F)(F)F", "type": "addition of water to the C=C bond", "delta_h_kj_per_mol": -49, "gibbs_energy_of_reaction_kj_per_mol": 1}
{"reaction": "O=C(C=CCCO)CC(F)(F)F + hydrogen bromide (Br) → O=C(CC(Br)CCO)CC(F)(F)F", "type": "addition of hydrogen bromide to the C=C bond", "delta_h_kj_per_mol": -69, "gibbs_energy_of_reaction_kj_per_mol": -22}
{"reaction": "O=C(C=CCCO)CC(F)(F)F + hydrogen ([H][H]) → OCCC=CC(O)CC(F)(F)F", "type": "hydrogenation of the C=O bond", "delta_h_kj_per_mol": -68, "gibbs_energy_of_reaction_kj_per_mol": -30}
{"reaction": "O=C(C=CCCO)CC(F)(F)F + chlorine (ClCl) → O=C(C=CCCO)C(Cl)C(F)(F)F + hydrogen chloride (Cl)", "type": "chlorination of a saturated carbon", "delta_h_kj_per_mol": -95, "gibbs_energy_of_reaction_kj_per_mol": -93}
{"reaction": "O=C(C=CCCO)CC(F)(F)F + methane (C) → CC=CC(=O)CC(F)(F)F + ethanol (CCO)", "type": "exchange of groups with methane", "delta_h_kj_per_mol": 11, "gibbs_energy_of_reaction_kj_per_mol": 0}
{"reaction": "O=C(C=CCCO)CC(F)(F)F + methane (C) → CCC(F)(F)F + O=CC=CCCO", "type": "exchange of groups with methane", "delta_h_kj_per_mol": 14, "gibbs_energy_of_reaction_kj_per_mol": 3}
{"reaction": "CC(=O)C1CC(=O)N(F)C1 + methane (C) → CC1CC(=O)N(F)C1 + acetaldehyde (CC=O)", "type": "exchange of groups with methane", "delta_h_kj_per_mol": 31, "gibbs_energy_of_reaction_kj_per_mol": 24}
{"reaction": "CC(=O)C1CC(=O)N(F)C1 + hydroxylamine (NO) → CC(=NO)C1CC(=O)N(F)C1 + water (O)", "type": "oxime formation", "delta_h_kj_per_mol": -48, "gibbs_energy_of_reaction_kj_per_mol": -42}
{"reaction": "CC(=O)C1CC(=O)N(F)C1 + methylamine (CN) → CN=C(C)C1CC(=O)N(F)C1 + water (O)", "type": "imine formation with methylamine", "delta_h_kj_per_mol": -7, "gibbs_energy_of_reaction_kj_per_mol": -3}
{"reaction": "CC(=O)C1CC(=O)N(F)C1 + water (O) → CC(O)(O)C1CC(=O)N(F)C1", "type": "hydration of the carbonyl group", "delta_h_kj_per_mol": -28, "gibbs_energy_of_reaction_kj_per_mol": 24}
{"reaction": "CC(=O)C1CC(=O)N(F)C1 + chlorine (ClCl) → CC(=O)C1CC(=O)N(F)C1Cl + hydrogen chloride (Cl)", "type": "chlorination of a saturated carbon", "delta_h_kj_per_mol": -127, "gibbs_energy_of_reaction_kj_per_mol": -123}
{"reaction": "CC(=O)C1CC(=O)N(F)C1 + chlorine (ClCl) → CC(=O)C1CN(F)C(=O)C1Cl + hydrogen chloride (Cl)", "type": "chlorination of a saturated carbon", "delta_h_kj_per_mol": -106, "gibbs_energy_of_reaction_kj_per_mol": -103}
{"reaction": "CC(=O)C1CC(=O)N(F)C1 + hydrogen cyanide (C#N) → CC(O)(C#N)C1CC(=O)N(F)C1", "type": "addition of hydrogen cyanide to the carbonyl group", "delta_h_kj_per_mol": -45, "gibbs_energy_of_reaction_kj_per_mol": 4}
{"reaction": "CC(=O)C1CC(=O)N(F)C1 + hydrogen ([H][H]) → CC(O)C1CC(=O)N(F)C1", "type": "hydrogenation of the C=O bond", "delta_h_kj_per_mol": -66, "gibbs_energy_of_reaction_kj_per_mol": -27}
{"reaction": "CCC(CCC=O)C(=O)OC + methanol (CO) → CCC(CCC(O)OC)C(=O)OC", "type": "addition of methanol to the carbonyl group", "delta_h_kj_per_mol": -44, "gibbs_energy_of_reaction_kj_per_mol": 11}
{"reaction": "CCC(CCC=O)C(=O)OC + chlorine (ClCl) → COC(=O)C(CCCl)CCC=O + hydrogen chloride (Cl)", "type": "chlorination of a saturated carbon", "delta_h_kj_per_mol": -114, "gibbs_energy_of_reaction_kj_per_mol": -111}
{"reaction": "CCC(CCC=O)C(=O)OC + hydroxylamine (NO) → CCC(CCC=NO)C(=O)OC + water (O)", "type": "oxime formation", "delta_h_kj_per_mol": -53, "gibbs_energy_of_reaction_kj_per_mol": -47}
{"reaction": "CCC(CCC=O)C(=O)OC + water (O) → CCC(CCC(O)O)C(=O)OC", "type": "hydration of the carbonyl group", "delta_h_kj_per_mol": -27, "gibbs_energy_of_reaction_kj_per_mol": 21}
{"reaction": "CCC(CCC=O)C(=O)OC + methane (C) → CCCCCC=O + methyl acetate (COC(C)=O)", "type": "exchange of groups with methane", "delta_h_kj_per_mol": 16, "gibbs_energy_of_reaction_kj_per_mol": 3}
{"reaction": "CCC(CCC=O)C(=O)OC + hydrogen cyanide (C#N) → CCC(CCC(O)C#N)C(=O)OC", "type": "addition of hydrogen cyanide to the carbonyl group", "delta_h_kj_per_mol": -52, "gibbs_energy_of_reaction_kj_per_mol": -5}
{"reaction": "CCC(CCC=O)C(=O)OC + hydrogen ([H][H]) → CCC(CCCO)C(=O)OC", "type": "hydrogenation of the C=O bond", "delta_h_kj_per_mol": -66, "gibbs_energy_of_reaction_kj_per_mol": -29}
{"reaction": "CCC(CCC=O)C(=O)OC + methane (C) → propane (CCC) + COC(=O)CCCC=O", "type": "exchange of groups with methane", "delta_h_kj_per_mol": 14, "gibbs_energy_of_reaction_kj_per_mol": 8}